## Heats of reaction (calculated, gas phase, 298.15 K, from a machine-learned potential, ±0.6 kcal/mol)

{"reaction": "COC(=O)OCCC(C)=O + water (O) -> CC(=O)CCO + COC(=O)O", "type": "hydrolysis of the C(=O)-O bond", "heat_of_reaction_kcal_per_mol": 1.8}
{"reaction": "COC(=O)OCCCO -> C=CCOC(=O)OC + water (O)", "type": "loss of water", "heat_of_reaction_kcal_per_mol": 12.8}
{"reaction": "COC(=O)OCCCl + methane (C) -> CCOC(=O)OC + chloromethane (CCl)", "type": "exchange of groups with methane", "heat_of_reaction_kcal_per_mol": 2.6}